Relaxed molecules, calculated positions (Å). Atoms in the order of the SMILES, hydrogens last

## COC(COC(C)=O)(OC)c1ccc(F)cc1

{"atoms": ["C", "O", "C", "C", "O", "C", "C", "O", "O", "C", "C", "C", "C", "C", "F", "C", "C", "H", "H", "H", "H", "H", "H", "H", "H", "H", "H", "H", "H", "H", "H", "H"],
 "positions": [[2.388, 1.956, -0.236], [2.114, 0.712, 0.392], [0.9, 0.114, 0.001], [0.884, -1.183, 0.815], [-0.366, -1.846, 0.636], [-0.378, -2.964, -0.114], [-1.78, -3.463, -0.285], [0.605, -3.479, -0.583], [0.843, -0.116, -1.379], [1.939, -0.84, -1.933], [-0.296, 0.979, 0.353], [-0.33, 1.599, 1.6], [-1.418, 2.374, 1.983], [-2.471, 2.509, 1.096], [-3.528, 3.257, 1.456], [-2.471, 1.906, -0.147], [-1.373, 1.135, -0.515], [2.423, 1.852, -1.321], [1.638, 2.704, 0.023], [3.359, 2.268, 0.134], [0.966, -0.936, 1.869], [1.704, -1.832, 0.521], [-2.3, -3.467, 0.669], [-1.759, -4.457, -0.717], [-2.314, -2.787, -0.951], [2.89, -0.418, -1.613], [1.895, -1.894, -1.668], [1.843, -0.735, -3.01], [0.51, 1.488, 2.272], [-1.456, 2.866, 2.943], [-3.315, 2.041, -0.807], [-1.346, 0.657, -1.482]]}

Bonds of each atom but hydrogen, with their lengths:
C1: O2 1.420, H18 1.091, H19 1.090, H20 1.085
O2: C1 1.420, C3 1.409
C3: O2 1.409, C4 1.531, O9 1.400, C11 1.517
C4: C3 1.531, O5 1.426, H21 1.086, H22 1.086
O5: C4 1.426, C6 1.346
C6: O5 1.346, C7 1.498, O8 1.205
C7: C6 1.498, H23 1.087, H24 1.084, H25 1.089
O8: C6 1.205
O9: C3 1.400, C10 1.426
C10: O9 1.426, H26 1.089, H27 1.088, H28 1.086
C11: C3 1.517, C12 1.393, C17 1.392
C12: C11 1.393, C13 1.390, H29 1.081
C13: C12 1.390, C14 1.383, H30 1.079
C14: C13 1.383, F15 1.344, C16 1.382
F15: C14 1.344
C16: C14 1.382, C17 1.391, H31 1.080
C17: C11 1.392, C16 1.391, H32 1.079

Angles: C1–O2–C3 115°, O2–C3–C4 103°, O2–C3–O9 112°, O2–C3–C11 112°, C4–C3–O9 113°, C4–C3–C11 111°, O9–C3–C11 107°, C3–C4–O5 110°, C4–O5–C6 118°, O5–C6–C7 110°, O5–C6–O8 124°, C7–C6–O8 125°, C3–O9–C10 116°, C3–C11–C12 119°, C3–C11–C17 122°, C12–C11–C17 119°, C11–C12–C13 121°, C12–C13–C14 118°, C13–C14–F15 119°, C13–C14–C16 122°, F15–C14–C16 119°, C14–C16–C17 119°, C11–C17–C16 121°

## OB(O)C1=C[C@H]1Oc1ccccc1

{"atoms": ["O", "B", "O", "C", "C", "C", "O", "C", "C", "C", "C", "C", "C", "H", "H", "H", "H", "H", "H", "H", "H", "H"],
 "positions": [[-0.421, 2.44, -0.177], [0.1, 2.368, -1.429], [0.202, 3.493, -2.18], [0.602, 1.028, -2.034], [1.453, 0.351, -2.763], [0.554, -0.468, -1.958], [1.12, -1.116, -0.829], [0.356, -1.141, 0.296], [-0.972, -0.72, 0.347], [-1.664, -0.776, 1.56], [-1.049, -1.245, 2.709], [0.277, -1.671, 2.644], [0.978, -1.621, 1.451], [-0.468, 1.59, 0.271], [-0.125, 4.263, -1.709], [2.302, 0.354, -3.421], [-0.261, -1.041, -2.385], [-1.476, -0.371, -0.542], [-2.694, -0.448, 1.588], [-1.592, -1.282, 3.642], [0.77, -2.041, 3.532], [2.007, -1.944, 1.387]]}

Bonds of each atom but hydrogen, with their lengths:
O1: B2 1.358, H14 0.962
B2: O1 1.358, O3 1.356, C4 1.554
O3: B2 1.356, H15 0.960
C4: B2 1.554, C5 1.309, C6 1.499
C5: C4 1.309, C6 1.458, H16 1.074
C6: C4 1.499, C5 1.458, O7 1.419, H17 1.084
O7: C6 1.419, C8 1.360
C8: O7 1.360, C9 1.394, C13 1.397
C9: C8 1.394, C10 1.398, H18 1.080
C10: C9 1.398, C11 1.385, H19 1.081
C11: C10 1.385, C12 1.394, H20 1.080
C12: C11 1.394, C13 1.385, H21 1.081
C13: C8 1.397, C12 1.385, H22 1.080

Angles: O1–B2–O3 120°, O1–B2–C4 122°, O3–B2–C4 118°, B2–C4–C5 151°, B2–C4–C6 146°, C5–C4–C6 62°, C4–C5–C6 65°, C4–C6–C5 53°, C4–C6–O7 119°, C5–C6–O7 117°, C6–O7–C8 116°, O7–C8–C9 124°, O7–C8–C13 116°, C9–C8–C13 120°, C8–C9–C10 119°, C9–C10–C11 121°, C10–C11–C12 119°, C11–C12–C13 121°, C8–C13–C12 120°

## C=CCC(=O)C(=O)C(=C)C

{"atoms": ["C", "C", "C", "C", "O", "C", "O", "C", "C", "C", "H", "H", "H", "H", "H", "H", "H", "H", "H", "H"],
 "positions": [[0.298, 3.161, 0.935], [0.88, 2.074, 0.43], [0.819, 1.704, -1.024], [-0.055, 0.489, -1.238], [-1.011, 0.476, -1.977], [0.403, -0.786, -0.513], [1.603, -0.985, -0.461], [-0.568, -1.733, 0.076], [-1.866, -1.421, 0.171], [0.019, -3.006, 0.604], [0.361, 3.391, 1.988], [-0.245, 3.851, 0.303], [1.421, 1.4, 1.083], [1.819, 1.457, -1.383], [0.405, 2.512, -1.622], [-2.558, -2.102, 0.647], [-2.263, -0.498, -0.223], [0.509, -3.56, -0.195], [-0.756, -3.629, 1.044], [0.782, -2.797, 1.353]]}

Bonds of each atom but hydrogen, with their lengths:
C1: C2 1.332, H11 1.080, H12 1.082
C2: C1 1.332, C3 1.502, H13 1.083
C3: C2 1.502, C4 1.512, H14 1.091, H15 1.087
C4: C3 1.512, O5 1.208, C6 1.537
O5: C4 1.208
C6: C4 1.537, O7 1.217, C8 1.479
O7: C6 1.217
C8: C6 1.479, C9 1.338, C10 1.498
C9: C8 1.338, H16 1.081, H17 1.079
C10: C8 1.498, H18 1.089, H19 1.087, H20 1.089

Angles: C1–C2–C3 123°, C2–C3–C4 111°, C3–C4–O5 124°, C3–C4–C6 115°, O5–C4–C6 121°, C4–C6–O7 117°, C4–C6–C8 122°, O7–C6–C8 122°, C6–C8–C9 121°, C6–C8–C10 115°, C9–C8–C10 124°